# Conformers, calculated (gas phase, atoms numbered as in the SMILES, hydrogens last, from a machine-learned potential, ±0.1 kcal/mol)

## CC(=O)Nc1cccc(C(=O)NCC(N)=O)c1

conformer: shape | ΔE (kcal/mol)
1: C1-C2-N4-C5 175°; C2-N4-C5-C6 -169°; C8-C9-C10-O11 -18°; C9-C10-N12-C13 177°; C10-N12-C13-C14 83°; hydrogen bond N15-H···O11 2.01 Å | 0.00
2: C1-C2-N4-C5 -177°; C2-N4-C5-C6 -3°; C8-C9-C10-O11 -167°; C9-C10-N12-C13 177°; C10-N12-C13-C14 -173° | 0.88
3: C1-C2-N4-C5 179°; C2-N4-C5-C6 2°; C8-C9-C10-O11 171°; C9-C10-N12-C13 -179°; C10-N12-C13-C14 179° | 0.89
4: C1-C2-N4-C5 -180°; C2-N4-C5-C6 -174°; C8-C9-C10-O11 -151°; C9-C10-N12-C13 -179°; C10-N12-C13-C14 -82°; hydrogen bond N15-H···O11 2.02 Å | 1.67
5: C1-C2-N4-C5 177°; C2-N4-C5-C6 2°; C8-C9-C10-O11 164°; C9-C10-N12-C13 -172°; C10-N12-C13-C14 76° | 2.44

## CC(C)[C@]1(C)CN[C@@H](S)c2nnc(C#N)nc21

1: C1-C2-C4-C5 -179°; N7-C8-S9-H32 -178° | 0.00
2: C1-C2-C4-C5 -179°; N7-C8-S9-H32 74° | 0.70
3: C1-C2-C4-C5 -49°; N7-C8-S9-H32 72° | 1.08
4: C1-C2-C4-C5 -169°; N7-C8-S9-H32 74° | 2.15
5: C1-C2-C4-C5 -172°; N7-C8-S9-H32 158° | 2.35

## O=C(O)BC[C@H]1CO1

1: O1-C2-O3-H9 2°; O1-C2-B4-C5 -75°; C2-B4-C5-C6 0°; B4-C5-C6-C7 -137° | 0.00
2: O1-C2-O3-H9 0°; O1-C2-B4-C5 89°; C2-B4-C5-C6 -157°; B4-C5-C6-C7 102° | 0.14
3: O1-C2-O3-H9 -1°; O1-C2-B4-C5 -87°; C2-B4-C5-C6 -172°; B4-C5-C6-C7 100° | 0.28
4: O1-C2-O3-H9 0°; O1-C2-B4-C5 83°; C2-B4-C5-C6 176°; B4-C5-C6-C7 -145° | 0.31
5: O1-C2-O3-H9 0°; O1-C2-B4-C5 179°; C2-B4-C5-C6 66°; B4-C5-C6-C7 89° | 4.62

15
O=C(O)BC[C@H]1CO1 conformer 1, 0.00 kcal/mol
O 1.2779 1.9962 0.9988
C 0.5141 1.2039 1.5108
O -0.5366 1.5793 2.2510
B 0.8286 -0.3262 1.3151
C 0.5447 -1.0317 -0.0459
C -0.0444 -0.1634 -1.1191
C -1.1356 -0.6200 -1.9748
O -1.3894 0.2646 -0.8760
H -0.5515 2.5478 2.2444
H 1.3787 -0.8971 2.2008
H 1.4589 -1.5212 -0.3965
H -0.1458 -1.8548 0.1793
H 0.5959 0.6285 -1.4920
H -1.2795 -0.1800 -2.9528
H -1.5160 -1.6258 -1.8432

15
O=C(O)BC[C@H]1CO1 conformer 2, 0.14 kcal/mol
O 0.2041 1.4760 2.5284
C 1.0503 0.8210 1.9612
O 2.3676 1.0066 2.1577
B 0.5900 -0.2966 0.9516
C 0.3549 0.0576 -0.5424
C -0.5700 -0.8608 -1.2859
C -1.9537 -0.4852 -1.5645
O -0.9606 -0.4518 -2.5959
H 2.4553 1.7209 2.8064
H 0.3985 -1.3854 1.3905
H 0.0592 1.0985 -0.6853
H 1.3623 -0.0183 -0.9852
H -0.3432 -1.9192 -1.2113
H -2.3055 0.4872 -1.2426
H -2.7092 -1.2505 -1.6827

15
O=C(O)BC[C@H]1CO1 conformer 3, 0.28 kcal/mol
O -0.8248 -3.0391 -1.0099
C -0.8976 -2.2624 -0.0845
O -1.0179 -2.6649 1.1951
B -0.8482 -0.7091 -0.3520
C 0.5255 0.0139 -0.4216
C 0.4631 1.5111 -0.4837
C 0.6752 2.3347 0.7041
O 1.6918 2.2125 -0.2962
H -1.0407 -3.6333 1.1817
H -1.8767 -0.1687 -0.6066
H 0.9829 -0.3708 -1.3468
H 1.2000 -0.3079 0.3759
H -0.1557 1.9235 -1.2739
H 0.2185 3.3129 0.7742
H 0.9046 1.8477 1.6441

15
O=C(O)BC[C@H]1CO1 conformer 4, 0.31 kcal/mol
O 2.4349 1.9581 0.9697
C 1.5454 1.9472 0.1472
O 0.9739 3.0716 -0.3190
B 1.0264 0.5631 -0.4017
C -0.0307 -0.2258 0.4265
C -0.5438 -1.4775 -0.2215
C -1.9278 -1.9176 -0.0715
O -1.4889 -1.2762 -1.2753
H 1.4168 3.8121 0.1214
H 1.5637 0.1149 -1.3621
H -0.8645 0.4235 0.7080
H 0.4727 -0.4711 1.3731
H 0.2021 -2.2313 -0.4523
H -2.1798 -2.9642 -0.1806
H -2.6002 -1.3267 0.5382

## N#Cc1c([C@H](CO)OC(F)(F)F)cc(O)c2c(F)nccc12

1: C3-C4-C5-C6 -84°; C4-C5-C6-O7 -61°; C5-C6-O7-H26 -67°; C4-C5-O8-C9 -94°; C5-O8-C9-F10 176° | 0.00
2: C3-C4-C5-C6 -90°; C4-C5-C6-O7 55°; C5-C6-O7-H26 69°; C4-C5-O8-C9 -95°; C5-O8-C9-F10 -65° | 0.29
3: C3-C4-C5-C6 -86°; C4-C5-C6-O7 -58°; C5-C6-O7-H26 74°; C4-C5-O8-C9 -93°; C5-O8-C9-F10 174° | 1.31
4: C3-C4-C5-C6 -83°; C4-C5-C6-O7 -62°; C5-C6-O7-H26 -77°; C4-C5-O8-C9 -176°; C5-O8-C9-F10 42° | 1.35
5: C3-C4-C5-C6 -85°; C4-C5-C6-O7 172°; C5-C6-O7-H26 175°; C4-C5-O8-C9 -95°; C5-O8-C9-F10 -64° | 1.68